Geometry, computed (isolated molecules, Å, at the energy minimum)

O/N=C/[C@H]1C[C@H]2CNCC[C@@H]2CO1, C9H16N2O2:

29
C9H16N2O2
O 0.425 5.339 0.788
N 0.686 4.004 1.124
C 0.459 3.238 0.135
C 0.628 1.767 0.306
C -0.714 1.044 0.287
C -0.516 -0.466 0.322
C -1.846 -1.221 0.192
N -1.643 -2.490 -0.509
C -0.424 -3.150 -0.061
C 0.774 -2.392 -0.640
C 0.457 -0.898 -0.770
C 1.719 -0.058 -0.686
O 1.448 1.331 -0.767
H 0.656 5.804 1.594
H 0.127 3.625 -0.825
H 1.135 1.580 1.261
H -1.245 1.318 -0.629
H -1.317 1.380 1.134
H -0.054 -0.723 1.283
H -2.551 -0.622 -0.387
H -2.274 -1.361 1.194
H -2.444 -3.090 -0.374
H -0.430 -4.180 -0.414
H -0.353 -3.184 1.036
H 1.642 -2.534 0.009
H 1.032 -2.795 -1.619
H -0.014 -0.709 -1.738
H 2.399 -0.282 -1.506
H 2.237 -0.273 0.259

Rotational constants (GHz): 2.116, 0.375, 0.333

O/N=C/[C@H]1C[C@@H]2CNCC[C@H]2CO1, C9H16N2O2:

29
C9H16N2O2
O -3.677 -1.529 -1.575
N -2.380 -1.009 -1.708
C -1.511 -1.905 -1.468
C -0.039 -1.616 -1.590
C 0.310 -0.134 -1.667
C 0.138 0.549 -0.318
C 0.594 2.003 -0.327
N 0.487 2.658 0.972
C 1.164 1.902 2.022
C 0.737 0.437 2.108
C 0.902 -0.230 0.749
C 0.443 -1.675 0.734
O 0.657 -2.275 -0.538
H -4.227 -0.769 -1.780
H -1.808 -2.915 -1.190
H 0.312 -2.120 -2.493
H 1.355 -0.056 -1.978
H -0.307 0.345 -2.428
H -0.926 0.531 -0.050
H 1.643 2.047 -0.637
H 0.019 2.579 -1.055
H -0.492 2.756 1.213
H 0.997 2.410 2.972
H 2.237 1.948 1.817
H -0.311 0.381 2.419
H 1.329 -0.082 2.866
H 1.966 -0.220 0.480
H 1.006 -2.281 1.442
H -0.619 -1.728 1.007

Rotational constants (GHz): 1.297, 0.516, 0.457